## Computed isomers (gas phase, 298.15 K, ±0.5 kcal/mol)

### C5H9FO3S

isomer: enthalpy above the lowest of these (kcal/mol)
CC(=O)OC[C@H](F)[S@@](C)=O: 7.1
CS(=O)(=O)C[C@H](F)CC=O: 4.3
CS(=O)(=O)[C@H](C=O)CCF: 7.8
C[S@](=O)CC(=O)OCCF: 8.1
CC(=O)[C@H](F)CS(C)(=O)=O: 0.0
CS(=O)(=O)CO/C=C/CF: 28.0
CS(=O)(=O)CC(=O)CCF: 2.1
CS(=O)(=O)/C=C/OCCF: 24.2

### C9H10F3N

CC(C)c1cccc(C(F)(F)F)n1: 0.0
CC(C)c1ccc(C(F)(F)F)cn1: 0.6
CN(C)c1cccc(C(F)(F)F)c1: 11.0
CN(C)c1ccccc1C(F)(F)F: 15.5
CC(C)c1ccncc1C(F)(F)F: 3.5
CC(C)c1ncccc1C(F)(F)F: 1.8
CC(C)c1cc(C(F)(F)F)ccn1: 0.8
CC(C)c1cncc(C(F)(F)F)c1: 2.9
CN(C)c1ccc(C(F)(F)F)cc1: 10.3
CC(C)c1cnccc1C(F)(F)F: 4.6
CC(C)c1ccnc(C(F)(F)F)c1: 1.8
CC(C)c1ccc(C(F)(F)F)nc1: 2.4

### C8H14NOP

C=C(C)[C@](O)(C#N)CP(C)C: 3.5
CP(C)[C@H](N)Cc1ccco1: 0.0
C=C[C@H](N/C=C\C=O)P(C)C: 9.9
CC(=O)NC=C=CCP(C)C: 10.3
C=C[C@H](C=O)N/C=C/P(C)C: 18.4

### C18H26N4O2

O=C(O)[C@H]1C[C@@H](/C=N/C2CCCC2)CN(CCc2cccnn2)C1: 2.4
O=C(O)[C@H]1C[C@H](/C=N/C2CCCC2)CN(CCc2cccnn2)C1: 0.0
O=C(O)[C@H]1C[C@H](/C=N\C2CCCC2)CN(CCc2cccnn2)C1: 5.8
O=C(O)[C@H]1C[C@@H](/C=N\C2CCCC2)CN(CCc2cccnn2)C1: 7.3